Conformers, calculated (isolated molecules, atoms numbered as in the SMILES, hydrogens last, ±0.1 kcal/mol)

**CC(C)(C)[C@@H]1CC[C@H](N)C1**

conformer: shape, energy above the lowest (kcal/mol)
1: C1-C2-C5-C6 62°; C7-C8-N9-H26 64°, 0.00
2: C1-C2-C5-C6 63°; C7-C8-N9-H26 -60°, 0.19

**CCO[C@@]1(/C=N\c2nnc(C(F)(F)F)[nH]2)COCSC1**

1: C1-C2-O3-C4 180°; C2-O3-C4-C5 146°; O3-C4-C5-N6 -37°; C5-N6-C7-N8 -56°; N9-C10-C11-F12 23°; O3 on C4 equatorial; C5 on C4 axial, 0.00
2: C1-C2-O3-C4 -171°; C2-O3-C4-C5 71°; O3-C4-C5-N6 -116°; C5-N6-C7-N8 55°; N9-C10-C11-F12 76°; O3 on C4 equatorial; C5 on C4 axial, 0.55
3: C1-C2-O3-C4 83°; C2-O3-C4-C5 138°; O3-C4-C5-N6 -37°; C5-N6-C7-N8 -57°; N9-C10-C11-F12 -150°; O3 on C4 equatorial; C5 on C4 axial, 1.73
4: C1-C2-O3-C4 -169°; C2-O3-C4-C5 76°; O3-C4-C5-N6 -168°; C5-N6-C7-N8 -41°; N9-C10-C11-F12 -139°; O3 on C4 axial; C5 on C4 equatorial, 2.93
5: C1-C2-O3-C4 106°; C2-O3-C4-C5 -170°; O3-C4-C5-N6 36°; C5-N6-C7-N8 64°; N9-C10-C11-F12 -175°; O3 on C4 equatorial; C5 on C4 axial, 3.23

**NCC/N=C/CC(F)(F)F**

1: H11-N1-C2-C3 70°; N1-C2-C3-N4 -64°; C2-C3-N4-C5 113°; N4-C5-C6-C7 116°; C5-C6-C7-F8 60°, 0.00
2: H11-N1-C2-C3 -64°; N1-C2-C3-N4 -61°; C2-C3-N4-C5 -126°; N4-C5-C6-C7 -124°; C5-C6-C7-F8 -179°, 1.08
3: H11-N1-C2-C3 -52°; N1-C2-C3-N4 62°; C2-C3-N4-C5 128°; N4-C5-C6-C7 -124°; C5-C6-C7-F8 -178°, 1.09
4: H11-N1-C2-C3 -60°; N1-C2-C3-N4 177°; C2-C3-N4-C5 117°; N4-C5-C6-C7 123°; C5-C6-C7-F8 -61°, 1.84

19
NCC/N=C/CC(F)(F)F conformer 1, 0.00 kcal/mol
N -1.32 -1.83 -0.21
C -2.01 -0.89 -1.08
C -1.01 0.11 -1.66
N -0.45 0.88 -0.57
C 0.78 0.71 -0.33
C 1.43 1.42 0.83
C 1.92 0.45 1.87
F 2.82 -0.40 1.37
F 0.92 -0.29 2.36
F 2.49 1.08 2.89
H -1.01 -1.36 0.63
H -1.94 -2.57 0.08
H -2.81 -0.33 -0.58
H -2.46 -1.44 -1.91
H -1.53 0.79 -2.33
H -0.25 -0.44 -2.22
H 1.41 0.04 -0.92
H 2.30 1.99 0.50
H 0.71 2.09 1.29

19
NCC/N=C/CC(F)(F)F conformer 2, 1.08 kcal/mol
N 0.20 2.65 -1.71
C -0.45 1.38 -2.02
C -1.26 0.78 -0.88
N -0.39 0.50 0.25
C -0.41 -0.68 0.72
C 0.47 -1.05 1.88
C 1.35 -2.23 1.56
F 2.11 -2.56 2.60
F 2.17 -1.97 0.53
F 0.63 -3.31 1.23
H -0.49 3.36 -1.52
H 0.75 2.54 -0.87
H 0.32 0.67 -2.32
H -1.10 1.53 -2.88
H -1.79 -0.12 -1.22
H -2.01 1.51 -0.55
H -1.05 -1.46 0.31
H 1.10 -0.21 2.15
H -0.14 -1.34 2.73

19
NCC/N=C/CC(F)(F)F conformer 3, 1.09 kcal/mol
N 1.55 -0.76 2.80
C 0.17 -1.07 2.43
C -0.51 -0.03 1.55
N 0.20 0.09 0.29
C -0.48 -0.02 -0.77
C 0.18 0.05 -2.12
C -0.41 1.13 -2.99
F 0.17 1.15 -4.19
F -0.26 2.35 -2.45
F -1.73 0.94 -3.18
H 2.08 -0.55 1.96
H 1.58 0.07 3.37
H -0.41 -1.19 3.35
H 0.16 -2.03 1.92
H -0.46 0.94 2.04
H -1.57 -0.29 1.40
H -1.56 -0.17 -0.76
H 1.24 0.25 -1.99
H 0.05 -0.89 -2.65

19
NCC/N=C/CC(F)(F)F conformer 4, 1.84 kcal/mol
N -3.18 -1.09 1.32
C -2.18 -0.59 0.38
C -0.81 -1.25 0.50
N 0.08 -0.72 -0.52
C 1.10 -0.08 -0.13
C 2.05 0.52 -1.12
C 2.22 2.00 -0.91
F 1.07 2.66 -1.06
F 3.09 2.52 -1.79
F 2.68 2.28 0.32
H -3.33 -2.08 1.18
H -2.87 -0.97 2.27
H -2.08 0.49 0.54
H -2.55 -0.73 -0.63
H -0.92 -2.32 0.33
H -0.41 -1.10 1.51
H 1.33 0.06 0.94
H 3.04 0.07 -1.01
H 1.68 0.35 -2.13

**NCC/N=C\CC(F)(F)F**

1: H11-N1-C2-C3 76°; N1-C2-C3-N4 -63°; C2-C3-N4-C5 106°; N4-C5-C6-C7 -173°; C5-C6-C7-F8 59°, 0.00
2: H11-N1-C2-C3 -168°; N1-C2-C3-N4 -64°; C2-C3-N4-C5 106°; N4-C5-C6-C7 98°; C5-C6-C7-F8 57°, 0.60
3: H11-N1-C2-C3 179°; N1-C2-C3-N4 -63°; C2-C3-N4-C5 180°; N4-C5-C6-C7 129°; C5-C6-C7-F8 -63°, 1.19
4: H11-N1-C2-C3 179°; N1-C2-C3-N4 -63°; C2-C3-N4-C5 178°; N4-C5-C6-C7 -127°; C5-C6-C7-F8 63°, 1.40
5: H11-N1-C2-C3 54°; N1-C2-C3-N4 -60°; C2-C3-N4-C5 180°; N4-C5-C6-C7 -116°; C5-C6-C7-F8 63°, 1.61

19
NCC/N=C\CC(F)(F)F conformer 1, 0.00 kcal/mol
N -1.74 -1.18 0.32
C -2.05 -0.60 -0.99
C -0.84 0.17 -1.51
N -0.57 1.28 -0.62
C 0.42 1.22 0.16
C 1.42 0.09 0.28
C 2.35 0.30 1.44
F 1.69 0.38 2.60
F 3.23 -0.71 1.55
F 3.06 1.43 1.32
H -1.77 -0.46 1.02
H -2.45 -1.86 0.57
H -2.92 0.06 -0.98
H -2.26 -1.42 -1.69
H -1.08 0.59 -2.49
H -0.00 -0.52 -1.63
H 0.58 2.07 0.83
H 0.90 -0.86 0.43
H 2.03 0.01 -0.62

19
NCC/N=C\CC(F)(F)F conformer 2, 0.60 kcal/mol
N -0.95 -1.84 1.02
C 0.44 -2.16 0.69
C 1.11 -0.94 0.07
N 0.46 -0.63 -1.19
C -0.32 0.37 -1.29
C -0.71 1.37 -0.22
C 0.10 2.63 -0.30
F -0.01 3.21 -1.50
F -0.31 3.53 0.61
F 1.40 2.41 -0.08
H -1.34 -2.56 1.61
H -1.50 -1.83 0.18
H 0.97 -2.40 1.62
H 0.55 -3.00 0.01
H 1.10 -0.12 0.79
H 2.15 -1.18 -0.16
H -0.76 0.54 -2.27
H -0.61 0.95 0.78
H -1.75 1.65 -0.37

19
NCC/N=C\CC(F)(F)F conformer 3, 1.19 kcal/mol
N 1.35 -1.54 2.49
C 1.21 -1.96 1.10
C 0.81 -0.76 0.26
N -0.50 -0.28 0.71
C -1.03 0.72 0.15
C -0.45 1.57 -0.96
C -1.42 1.74 -2.10
F -1.71 0.57 -2.67
F -2.57 2.28 -1.69
F -0.92 2.53 -3.05
H 1.59 -2.33 3.07
H 0.45 -1.20 2.81
H 2.17 -2.34 0.75
H 0.46 -2.74 0.95
H 1.56 0.03 0.40
H 0.78 -1.04 -0.79
H -2.01 1.03 0.51
H 0.47 1.15 -1.37
H -0.23 2.57 -0.58

19
NCC/N=C\CC(F)(F)F conformer 4, 1.40 kcal/mol
N -0.47 2.99 0.15
C 0.85 2.40 0.33
C 0.77 0.92 0.01
N -0.14 0.28 0.95
C -0.38 -0.96 0.84
C 0.18 -1.92 -0.18
C -0.91 -2.68 -0.89
F -1.71 -1.86 -1.58
F -1.68 -3.36 -0.03
F -0.41 -3.56 -1.76
H -0.45 3.98 0.38
H -1.12 2.55 0.79
H 1.25 2.51 1.35
H 1.55 2.88 -0.35
H 0.40 0.81 -1.01
H 1.77 0.48 0.07
H -1.06 -1.40 1.57
H 0.77 -1.42 -0.94
H 0.81 -2.66 0.31

**NC[C@@H](C=O)/C=C/Oc1ccccc1**

1: H15-N1-C2-C3 -75°; N1-C2-C3-C4 63°; C2-C3-C4-O5 8°; C2-C3-C6-C7 129°; C6-C7-O8-C9 154°, 0.00
2: H15-N1-C2-C3 -165°; N1-C2-C3-C4 -65°; C2-C3-C4-O5 -3°; C2-C3-C6-C7 133°; C6-C7-O8-C9 151°, 0.31
3: H15-N1-C2-C3 -76°; N1-C2-C3-C4 62°; C2-C3-C4-O5 11°; C2-C3-C6-C7 123°; C6-C7-O8-C9 2°, 0.38
4: H15-N1-C2-C3 -174°; N1-C2-C3-C4 -63°; C2-C3-C4-O5 -5°; C2-C3-C6-C7 -4°; C6-C7-O8-C9 149°, 1.16

**COCC(=O)/C=C/[C@@H](O)c1ccc(Cl)cc1**

1: C1-O2-C3-C4 -71°; O2-C3-C4-O5 151°; C3-C4-C6-C7 176°; C6-C7-C8-O9 -4°; C7-C8-O9-H25 174°, 0.00
2: C1-O2-C3-C4 72°; O2-C3-C4-O5 -154°; C3-C4-C6-C7 -178°; C6-C7-C8-O9 -3°; C7-C8-O9-H25 172°, 0.02
3: C1-O2-C3-C4 179°; O2-C3-C4-O5 162°; C3-C4-C6-C7 -179°; C6-C7-C8-O9 -5°; C7-C8-O9-H25 173°, 0.18
4: C1-O2-C3-C4 -66°; O2-C3-C4-O5 134°; C3-C4-C6-C7 -6°; C6-C7-C8-O9 -4°; C7-C8-O9-H25 173°, 0.35
5: C1-O2-C3-C4 -74°; O2-C3-C4-O5 2°; C3-C4-C6-C7 -177°; C6-C7-C8-O9 -3°; C7-C8-O9-H25 173°, 0.43